## Electron affinities of radicals (computed, gas phase, 298.15 K, machine-learned potential, ±0.6 kcal/mol)

radical: anion | electron affinity (kcal/mol)
- [CH2]C(=O)NCNC(=O)OCC1CC1: [CH2-]C(=O)NCNC(=O)OCC1CC1 | 44.4
- CC(=O)[N]CNC(=O)OCC1CC1: CC(=O)[N-]CNC(=O)OCC1CC1 | 72.1
- CC(=O)NC[N]C(=O)OCC1CC1: CC(=O)NC[N-]C(=O)OCC1CC1 | 73.4
- C=C(C)C([CH]C(=O)O)OC(C)=O: C=C(C)C([CH-]C(=O)O)OC(C)=O | 54.7
- C=C(C)C(CC([O])=O)OC(C)=O: C=C(C)C(CC(=O)[O-])OC(C)=O | 84.1
- [CH2]C(=O)OC(CC(=O)O)C(=C)C: C=C(C)C(CC(=O)O)OC([CH2-])=O | 61.8
- FC1=C[N]c2cc(Br)ccc21: Fc1c[n-]c2cc(Br)ccc12 | 63.2
- COC(=O)[C]1CCCC1N: COC(=O)[C-]1CCCC1N | 36.9
- COC(=O)C1CCCC1[NH]: COC(=O)C1CCCC1[NH-] | 27.2
- FC=CC[S]: FC=CC[S-] | 52.2
- C=CC[C]1C(=O)NC(=O)C1[Si](C)(C)C: C=CC[C-]1C(=O)NC(=O)C1[Si](C)(C)C | 48.0
- C=CCC1C(=O)[N]C(=O)C1[Si](C)(C)C: C=CCC1C(=O)[N-]C(=O)C1[Si](C)(C)C | 95.2
- C=CCC1[C]([Si](C)(C)C)C(=O)NC1=O: C=CCC1C(=O)NC(=O)[C-]1[Si](C)(C)C | 57.5
- COC(=O)c1nc([N]C(C)=O)co1: COC(=O)c1nc([N-]C(C)=O)co1 | 70.7
- [CH2]C(=O)Nc1coc(C(=O)OC)n1: [CH2-]C(=O)Nc1coc(C(=O)OC)n1 | 48.6